Bond lengths and angles (computed, isolated molecules, atoms numbered as in the SMILES, hydrogens last)

CN(C(=O)[C@H]1COS[C@H]1Cl)[C@](N)(NO)c1nnsn1

bond	length (Å)
C1-N2	1.468
N2-C3	1.380
C3=O4	1.220
C3-C5	1.522
C5-C6	1.525
C6-O7	1.428
O7-S8	1.672
S8-C9	1.802
C9-Cl10	1.808
N2-C11	1.462
C11-N12	1.435
C11-N13	1.480
N13-O14	1.429
C11-C15	1.521
C15:N16	1.364
N16:N17	1.299
N17:S18	1.646
S18:N19	1.610
C9-C5	1.530
N19:C15	1.319

angle	value (degrees)
C1-N2-C3	112.5
C1-N2-C11	118.6
C3-N2-C11	127.8
N2-C3-O4	118.5
N2-C3-C5	124.0
O4-C3-C5	117.5
C3-C5-C6	110.4
C3-C5-C9	116.6
C6-C5-C9	104.1
C5-C6-O7	104.5
C6-O7-S8	107.9
O7-S8-C9	95.4
S8-C9-Cl10	111.8
S8-C9-C5	103.6

CN(C(=O)[C@H]1COS[C@@H]1Cl)[C@@](N)(NO)c1nnsn1

bond	length (Å)
C1-N2	1.456
N2-C3	1.359
C3=O4	1.225
C3-C5	1.525
C5-C6	1.532
C6-O7	1.420
O7-S8	1.674
S8-C9	1.810
C9-Cl10	1.793
N2-C11	1.472
C11-N12	1.447
C11-N13	1.453
N13-O14	1.430
C11-C15	1.521
C15:N16	1.365
N16:N17	1.295
N17:S18	1.652
S18:N19	1.615
C9-C5	1.531
N19:C15	1.317

angle	value (degrees)
C1-N2-C3	124.4
C1-N2-C11	119.1
C3-N2-C11	115.9
N2-C3-O4	121.2
N2-C3-C5	118.1
O4-C3-C5	120.6
C3-C5-C6	110.4
C3-C5-C9	109.5
C6-C5-C9	104.5
C5-C6-O7	105.0
C6-O7-S8	107.3
O7-S8-C9	94.7
S8-C9-Cl10	111.4
S8-C9-C5	104.7

CNS(=O)(=O)c1cccc(SC)c1

bond	length (Å)
C1-N2	1.459
N2-S3	1.633
S3=O4	1.426
S3=O5	1.425
S3-C6	1.767
C6:C7	1.389
C7:C8	1.391
C8:C9	1.387
C9:C10	1.400
C10-S11	1.755
S11-C12	1.795
C10:C13	1.394
C13:C6	1.392

angle	value (degrees)
C1-N2-S3	118.5
N2-S3-O4	106.6
N2-S3-O5	105.8
N2-S3-C6	106.0
O4-S3-O5	122.4
O4-S3-C6	107.1
O5-S3-C6	107.9
S3-C6-C7	119.3
S3-C6-C13	118.8
C7-C6-C13	121.9
C6-C7-C8	118.4
C7-C8-C9	120.5
C8-C9-C10	120.7
C9-C10-S11	116.8

C=C[C@H]1C[C@H](N(C)C)CN[C@@H]1O

bond	length (Å)
C1=C2	1.333
C2-C3	1.500
C3-C4	1.535
C4-C5	1.528
C5-N6	1.465
N6-C7	1.455
N6-C8	1.455
C5-C9	1.526
C9-N10	1.462
N10-C11	1.428
C11-O12	1.434
C11-C3	1.529

angle	value (degrees)
C1-C2-C3	123.8
C2-C3-C4	112.4
C2-C3-C11	110.5
C4-C3-C11	110.1
C3-C4-C5	112.8
C4-C5-N6	110.7
C4-C5-C9	108.3
N6-C5-C9	110.7
C5-N6-C7	111.6
C5-N6-C8	111.3
C7-N6-C8	108.6
C5-C9-N10	109.7
C9-N10-C11	114.4
N10-C11-O12	109.6

C=C[C@H]1C[C@@H](N(C)C)CN[C@H]1O

bond	length (Å)
C1=C2	1.333
C2-C3	1.497
C3-C4	1.531
C4-C5	1.531
C5-N6	1.464
N6-C7	1.454
N6-C8	1.451
C5-C9	1.525
C9-N10	1.464
N10-C11	1.450
C11-O12	1.413
C11-C3	1.533

angle	value (degrees)
C1-C2-C3	124.0
C2-C3-C4	111.9
C2-C3-C11	111.5
C4-C3-C11	110.0
C3-C4-C5	110.2
C4-C5-N6	116.0
C4-C5-C9	109.3
N6-C5-C9	110.8
C5-N6-C7	114.3
C5-N6-C8	112.0
C7-N6-C8	109.8
C5-C9-N10	113.4
C9-N10-C11	114.0
N10-C11-O12	108.9

Nc1cnc(NCSC(=O)CC(F)F)nn1

bond	length (Å)
N1-C2	1.384
C2:C3	1.412
C3:N4	1.307
N4:C5	1.353
C5-N6	1.374
N6-C7	1.425
C7-S8	1.834
S8-C9	1.756
C9=O10	1.212
C9-C11	1.514
C11-C12	1.507
C12-F13	1.358
C12-F14	1.359
C5:N15	1.323
N15:N16	1.341
N16:C2	1.319

angle	value (degrees)
N1-C2-C3	121.3
N1-C2-N16	118.0
C3-C2-N16	120.6
C2-C3-N4	121.1
C3-N4-C5	114.8
N4-C5-N6	115.7
N4-C5-N15	126.2
N6-C5-N15	118.0
C5-N6-C7	119.8
N6-C7-S8	114.4
C7-S8-C9	97.3
S8-C9-O10	123.8
S8-C9-C11	114.2
O10-C9-C11	122.0